**Bond lengths and angles, calculated (gas phase, atoms numbered as in the SMILES, hydrogens last)**

COc1ccc(C/N=C/CN)cc1:

bond: length (Å)
- C1-O2: 1.413
- O2-C3: 1.360
- C3:C4: 1.389
- C4:C5: 1.398
- C5:C6: 1.385
- C6-C7: 1.505
- C7-N8: 1.457
- N8=C9: 1.266
- C9-C10: 1.505
- C10-N11: 1.449
- C6:C12: 1.399
- C12:C13: 1.381
- C13:C3: 1.398

angle: value (degrees)
- C1-O2-C3: 116.8
- O2-C3-C4: 124.5
- O2-C3-C13: 115.7
- C4-C3-C13: 119.8
- C3-C4-C5: 119.3
- C4-C5-C6: 121.6
- C5-C6-C7: 121.2
- C5-C6-C12: 118.3
- C7-C6-C12: 120.4
- C6-C7-N8: 110.4
- C7-N8-C9: 117.2
- N8-C9-C10: 122.0
- C9-C10-N11: 116.5
- C6-C12-C13: 121.0

COc1ccc(C/N=C\CN)cc1:

bond: length (Å)
- C1-O2: 1.414
- O2-C3: 1.359
- C3:C4: 1.389
- C4:C5: 1.398
- C5:C6: 1.386
- C6-C7: 1.507
- C7-N8: 1.468
- N8=C9: 1.273
- C9-C10: 1.509
- C10-N11: 1.465
- C6:C12: 1.401
- C12:C13: 1.382
- C13:C3: 1.399

angle: value (degrees)
- C1-O2-C3: 116.8
- O2-C3-C4: 124.6
- O2-C3-C13: 115.7
- C4-C3-C13: 119.7
- C3-C4-C5: 119.3
- C4-C5-C6: 121.7
- C5-C6-C7: 121.6
- C5-C6-C12: 118.2
- C7-C6-C12: 120.2
- C6-C7-N8: 111.1
- C7-N8-C9: 118.7
- N8-C9-C10: 129.3
- C9-C10-N11: 112.6
- C6-C12-C13: 121.0

C[Si](C)(C)[C@H](N)C(=O)NCC=O:

bond: length (Å)
- C1-Si2: 1.865
- Si2-C3: 1.859
- Si2-C4: 1.871
- Si2-C5: 1.911
- C5-N6: 1.466
- C5-C7: 1.510
- C7=O8: 1.226
- C7-N9: 1.349
- N9-C10: 1.430
- C10-C11: 1.499
- C11=O12: 1.207

angle: value (degrees)
- C1-Si2-C3: 111.3
- C1-Si2-C4: 110.0
- C1-Si2-C5: 108.6
- C3-Si2-C4: 110.8
- C3-Si2-C5: 108.7
- C4-Si2-C5: 107.4
- Si2-C5-N6: 111.3
- Si2-C5-C7: 106.5
- N6-C5-C7: 111.9
- C5-C7-O8: 121.9
- C5-C7-N9: 115.6
- O8-C7-N9: 122.4
- C7-N9-C10: 120.7
- N9-C10-C11: 110.8

CC(=O)CC1=CCCS1(=O)=O:

bond: length (Å)
- C1-C2: 1.499
- C2=O3: 1.209
- C2-C4: 1.532
- C4-C5: 1.495
- C5=C6: 1.331
- C6-C7: 1.507
- C7-C8: 1.531
- C8-S9: 1.788
- S9=O10: 1.434
- S9=O11: 1.438
- S9-C5: 1.760

angle: value (degrees)
- C1-C2-O3: 123.5
- C1-C2-C4: 117.0
- O3-C2-C4: 119.5
- C2-C4-C5: 109.9
- C4-C5-C6: 129.8
- C4-C5-S9: 119.3
- C6-C5-S9: 110.6
- C5-C6-C7: 117.0
- C6-C7-C8: 107.7
- C7-C8-S9: 105.9
- C8-S9-O10: 111.2
- C8-S9-O11: 110.3
- C8-S9-C5: 94.6
- O10-S9-O11: 118.7

NC(=O)[C@H]1CCC[C@H]2NCCCC[C@@H]2C1:

bond: length (Å)
- N1-C2: 1.364
- C2=O3: 1.216
- C2-C4: 1.523
- C4-C5: 1.541
- C5-C6: 1.529
- C6-C7: 1.528
- C7-C8: 1.525
- C8-N9: 1.464
- N9-C10: 1.462
- C10-C11: 1.521
- C11-C12: 1.527
- C12-C13: 1.531
- C13-C14: 1.531
- C14-C15: 1.537
- C15-C4: 1.528
- C14-C8: 1.538

angle: value (degrees)
- N1-C2-O3: 121.6
- N1-C2-C4: 115.1
- O3-C2-C4: 123.4
- C2-C4-C5: 109.0
- C2-C4-C15: 110.3
- C5-C4-C15: 114.3
- C4-C5-C6: 114.6
- C5-C6-C7: 114.5
- C6-C7-C8: 116.8
- C7-C8-N9: 108.8
- C7-C8-C14: 112.4
- N9-C8-C14: 112.3
- C8-N9-C10: 113.2
- N9-C10-C11: 113.3

NC(=O)[C@H]1CCC[C@@H]2NCCCC[C@H]2C1:

bond: length (Å)
- N1-C2: 1.361
- C2=O3: 1.217
- C2-C4: 1.518
- C4-C5: 1.527
- C5-C6: 1.523
- C6-C7: 1.531
- C7-C8: 1.526
- C8-N9: 1.470
- N9-C10: 1.458
- C10-C11: 1.523
- C11-C12: 1.528
- C12-C13: 1.530
- C13-C14: 1.536
- C14-C15: 1.533
- C15-C4: 1.535
- C14-C8: 1.544

angle: value (degrees)
- N1-C2-O3: 121.9
- N1-C2-C4: 115.9
- O3-C2-C4: 122.2
- C2-C4-C5: 108.2
- C2-C4-C15: 107.9
- C5-C4-C15: 115.1
- C4-C5-C6: 114.8
- C5-C6-C7: 112.8
- C6-C7-C8: 115.3
- C7-C8-N9: 108.0
- C7-C8-C14: 114.8
- N9-C8-C14: 108.7
- C8-N9-C10: 115.8
- N9-C10-C11: 114.1